Reaction enthalpies from bond strengths, calculated (isolated molecules, 298.15 K, bond dissociation enthalpies in kJ/mol, machine-learned potential, ±2 kJ/mol)

C=CC(C)CCSC + hydrogen chloride, Cl -> CSCCl + C=CC(C)C; broken C-C in C=CC(C)CCSC 344.0, Cl-H in hydrogen chloride, Cl 431.1; formed C-Cl in CSCCl 318.0, C-H in C=CC(C)C 426.3; ΔH 775.1 - 744.3 = 30.8 kJ/mol

CCC(N)C(=O)OCN + hydrogen peroxide, OO -> methanol, CO + NCOC(=O)C(N)CO; broken C-C in CCC(N)C(=O)OCN 384.1, O-O in hydrogen peroxide, OO 209.5; formed C-O in methanol, CO 384.1, C-O in NCOC(=O)C(N)CO 406.6; ΔH 593.6 - 790.7 = -197.1 kJ/mol

C#CCN=C=S + methane, C -> CCN=C=S + acetylene, C#C; broken C-C in C#CCN=C=S 467.0, C-H in methane, C 438.0; formed C-C in CCN=C=S 339.4, C-H in acetylene, C#C 557.2; ΔH 905.0 - 896.6 = 8.4 kJ/mol

N#CCC1CC1C(F)F + bromine, BrBr -> N#CCC1CC1Br + FC(F)Br; broken C-C in N#CCC1CC1C(F)F 437.8, Br-Br in bromine, BrBr 192.5; formed C-Br in N#CCC1CC1Br 323.1, C-Br in FC(F)Br 292.7; ΔH 630.3 - 615.8 = 14.5 kJ/mol